# Geometry, computed (gas phase, Å, at the energy minimum)

32
C11H14BN3O3
C -1.564 1.054 1.488
C 0.825 -0.420 3.653
O 2.769 -3.202 -3.201
H -0.717 2.978 1.011
C -1.066 -1.020 -2.531
H -1.988 0.623 -1.519
H -3.513 1.978 1.576
H 1.953 -3.449 -3.635
H 4.519 -2.228 -1.939
H 1.322 -1.213 4.184
H -3.154 0.945 2.962
H -1.783 2.339 -0.219
C 1.299 -1.346 -2.153
C 0.101 -1.731 -2.768
N 0.172 1.616 -0.244
C 0.116 0.488 -1.059
H 0.063 -2.587 -3.432
N -0.246 -0.620 2.817
H -2.400 2.537 2.828
H -1.901 0.164 0.958
H 2.207 0.065 -0.825
C -0.994 2.066 0.483
C -0.497 0.587 2.414
N 1.222 0.813 3.769
B 2.642 -2.116 -2.380
H -1.990 -1.320 -3.007
C -1.067 0.081 -1.683
H 1.025 1.677 0.287
C -2.729 1.665 2.265
O 3.756 -1.688 -1.724
O 0.332 1.505 2.933
C 1.285 -0.239 -1.306

Structure: C[C@@H](CNc1cccc(B(O)O)c1)c1ncno1

30
C12H12F3NO2
H 0.086 -1.634 1.181
C -0.193 0.228 -1.107
H 4.822 -0.833 0.790
C -2.285 0.024 0.071
F -3.311 0.148 -4.218
H -4.038 0.554 -1.048
H 3.938 -2.377 0.761
N 0.445 0.370 3.033
C -2.986 1.200 -3.450
C 2.407 -0.490 1.747
C 1.092 0.246 1.724
C -2.963 0.457 -1.063
H 2.283 -1.449 2.267
H 0.626 0.987 3.807
H -0.319 0.916 -3.135
F -2.254 2.020 -4.212
O -1.781 -0.386 3.207
H 4.235 -1.493 -0.753
C 4.013 -1.386 0.305
C -0.896 -0.091 0.057
C -0.146 -0.570 1.264
H -2.831 -0.216 0.973
H 0.886 0.134 -1.117
H 1.189 1.193 1.192
C -0.728 -0.229 2.650
F -4.128 1.835 -3.164
C -2.253 0.776 -2.214
H 3.168 0.091 2.283
C -0.867 0.661 -2.239
O 2.790 -0.688 0.407

Structure: COC[C@@H]1NC(=O)[C@H]1c1ccc(C(F)(F)F)cc1

38
C14H24
H 0.252 -1.714 1.767
H -3.690 2.884 -0.249
H -1.902 -2.591 0.953
H -1.456 -2.194 -0.699
C -1.670 2.945 -1.187
C 0.678 -3.388 0.508
H 1.163 1.331 -1.806
H 1.051 3.121 0.703
H 2.394 -4.644 0.930
C -1.874 -0.475 0.523
H 3.413 1.937 -0.924
H 1.985 -0.956 0.162
H -1.232 2.645 -2.128
H 2.896 1.427 0.745
C 2.605 1.826 -0.217
H -1.564 2.325 0.921
C 1.496 2.842 -0.241
C -1.091 0.559 -0.286
C 0.927 -0.939 -0.105
C -1.678 1.933 -0.083
H 0.630 -3.635 -0.557
H 0.867 -1.209 -1.168
C 2.096 -3.600 1.022
H 2.820 -3.003 0.470
H 0.501 0.759 1.128
H -3.380 1.551 -1.450
H 2.170 -3.324 2.075
H 0.004 -4.083 1.015
C -2.962 2.289 -0.780
C 0.148 -1.970 0.705
H -1.523 3.984 -0.930
H -2.928 -0.431 0.242
C 1.244 1.449 -0.731
C -1.331 -1.885 0.345
C 0.401 0.487 0.068
H -1.191 0.306 -1.352
H -1.821 -0.197 1.582
H 1.551 3.639 -0.968

Structure: CC[C@@H]1CC[C@@H](C2CC2)[C@H](C2CC2)C1

38
C14H24
H -0.714 1.741 -1.677
H 0.374 3.969 -1.466
H -2.561 0.757 0.560
H 0.671 -0.117 -1.809
H 1.730 -3.002 -2.116
H -0.236 0.283 2.958
H -0.200 -2.136 0.288
H 1.734 1.739 2.574
C 0.890 0.424 0.272
H -2.125 3.737 -1.232
C 0.806 -0.622 -0.847
C -0.341 -1.611 -0.666
H -1.284 -3.266 -1.640
C -1.652 -0.834 -0.591
H 0.835 -1.077 3.507
H 1.011 -4.041 -0.889
C -0.657 2.155 -0.679
H -0.410 1.747 1.364
C 1.921 0.678 2.673
H 2.045 -1.076 1.378
C -1.506 3.367 -0.430
H 0.697 -4.339 -2.596
H -0.521 -2.134 -2.736
H -2.488 -1.523 -0.453
C -0.451 1.158 0.440
C -1.631 0.184 0.543
C 0.832 -3.557 -1.850
H 0.556 3.707 0.326
C 1.434 -0.198 1.554
C -0.391 -2.652 -1.781
C 0.724 -0.204 2.882
H -1.926 3.482 0.559
C -0.011 3.505 -0.571
H -1.817 -0.332 -1.550
H 1.764 -1.144 -0.904
H -1.574 -0.363 1.485
H 2.847 0.425 3.166
H 1.623 1.172 -0.047

Structure: CC[C@@H]1CC[C@H](C2CC2)[C@@H](C2CC2)C1

38
C14H24
C -0.175 -0.739 1.985
C 0.812 -1.352 2.937
C 2.098 -0.492 0.027
H -1.168 -1.170 3.934
C -1.698 -1.224 0.039
C 3.172 -0.455 -1.020
H -1.489 4.153 -2.583
C -1.037 3.175 -2.422
H -1.041 2.646 -3.376
C -1.799 2.386 -1.366
H 0.001 3.336 -2.135
H -2.229 0.738 0.759
H -1.325 0.446 -2.128
C -2.192 0.199 -0.193
H 1.291 -0.714 3.664
H 2.855 -0.463 -2.054
C -0.659 -1.625 3.099
C -0.261 -1.254 0.567
C -1.291 0.963 -1.159
H 0.074 -2.297 0.591
C 2.943 -1.708 -0.214
H -2.357 -1.746 0.736
H -1.737 -1.769 -0.909
C 0.655 -0.496 -0.407
H 0.818 1.400 -1.390
H 3.683 -1.976 0.524
H -3.214 0.182 -0.579
H 0.229 1.516 0.257
H 4.067 0.116 -0.825
H -0.360 0.318 2.122
H 0.607 -1.034 -1.364
H 2.303 0.054 0.939
H 2.476 -2.544 -0.716
H -2.855 2.339 -1.646
H -1.759 2.915 -0.408
C 0.154 0.926 -0.664
H 1.431 -2.150 2.553
H -1.020 -2.606 2.826

Structure: CC[C@@H]1CC[C@H](C2CC2)[C@H](C2CC2)C1

21
C10H9FS
C 0.801 -0.274 0.443
C 2.986 -0.288 -0.610
H -3.118 0.551 -1.485
H 0.698 -1.786 -2.614
H -4.325 1.069 1.534
C 0.280 -0.931 -0.673
H -0.717 -0.749 1.879
C -1.019 1.247 1.198
C -0.109 0.106 1.585
S -4.269 0.500 -0.805
H 2.577 0.548 1.318
F 3.221 -1.264 -2.731
H -0.555 2.215 1.038
H 0.492 0.398 2.447
C 2.157 0.042 0.459
C 1.089 -1.272 -1.748
C -3.578 0.941 0.762
H -0.774 -1.179 -0.699
C 2.431 -0.939 -1.694
C -2.306 1.112 1.004
H 4.039 -0.049 -0.608

Structure: Fc1ccc(CC=C=CS)cc1